**Computed deprotonation enthalpies of CNC1CC(OC)C1 (gas phase, 298.15 K, from a machine-learned potential, ±1.9 kJ/mol)**

ion formed: atom, deprotonation enthalpy (kJ/mol)
C[N-]C1CC(OC)C1: N, 1620